**Conformers (calculated, gas phase, atoms numbered as in the SMILES, hydrogens last, machine-learned potential, ±0.4 kJ/mol)**

O[C@H](Cl)Cc1ccc(F)cc1:

{"conformer": "1", "shape": "H12-O1-C2-Cl3 71°; O1-C2-C4-C5 54°; C2-C4-C5-C6 -88°", "energy_above_the_lowest_kj_per_mol": 0.0}
{"conformer": "2", "shape": "H12-O1-C2-Cl3 -58°; O1-C2-C4-C5 -172°; C2-C4-C5-C6 -95°", "energy_above_the_lowest_kj_per_mol": 3.3}
{"conformer": "3", "shape": "H12-O1-C2-Cl3 -58°; O1-C2-C4-C5 61°; C2-C4-C5-C6 -79°", "energy_above_the_lowest_kj_per_mol": 5.2}
{"conformer": "4", "shape": "H12-O1-C2-Cl3 176°; O1-C2-C4-C5 -61°; C2-C4-C5-C6 -83°", "energy_above_the_lowest_kj_per_mol": 14.4}
{"conformer": "5", "shape": "H12-O1-C2-Cl3 -163°; O1-C2-C4-C5 -175°; C2-C4-C5-C6 -95°", "energy_above_the_lowest_kj_per_mol": 21.6}

CS[C@H]1CCC[C@H]1C(C)C:

{"conformer": "1", "shape": "C1-S2-C3-C4 72°; C6-C7-C8-C9 177°", "energy_above_the_lowest_kj_per_mol": 0.0}
{"conformer": "2", "shape": "C1-S2-C3-C4 156°; C6-C7-C8-C9 -173°", "energy_above_the_lowest_kj_per_mol": 6.1}
{"conformer": "3", "shape": "C1-S2-C3-C4 -51°; C6-C7-C8-C9 -55°", "energy_above_the_lowest_kj_per_mol": 10.3}
{"conformer": "4", "shape": "C1-S2-C3-C4 71°; C6-C7-C8-C9 59°", "energy_above_the_lowest_kj_per_mol": 11.6}
{"conformer": "5", "shape": "C1-S2-C3-C4 166°; C6-C7-C8-C9 -33°", "energy_above_the_lowest_kj_per_mol": 15.3}

COC(=O)c1ncc(C(C)=O)[nH]1:

{"conformer": "1", "shape": "C1-O2-C3-O4 0°; O2-C3-C5-N6 0°; C7-C8-C9-C10 0°", "energy_above_the_lowest_kj_per_mol": 0.0}
{"conformer": "2", "shape": "C1-O2-C3-O4 0°; O2-C3-C5-N6 180°; C7-C8-C9-C10 0°", "energy_above_the_lowest_kj_per_mol": 6.1}
{"conformer": "3", "shape": "C1-O2-C3-O4 0°; O2-C3-C5-N6 0°; C7-C8-C9-C10 180°", "energy_above_the_lowest_kj_per_mol": 14.5}
{"conformer": "4", "shape": "C1-O2-C3-O4 0°; O2-C3-C5-N6 -180°; C7-C8-C9-C10 -180°", "energy_above_the_lowest_kj_per_mol": 23.2}
{"conformer": "5", "shape": "C1-O2-C3-O4 -180°; O2-C3-C5-N6 1°; C7-C8-C9-C10 1°", "energy_above_the_lowest_kj_per_mol": 24.5}

O=[N+]([O-])[C@H]1OCCCC[C@H]2CCO[C@@H]21:

{"conformer": "1", "shape": "O1-N2-C4-O5 -84°", "energy_above_the_lowest_kj_per_mol": 0.0}
{"conformer": "2", "shape": "O1-N2-C4-O5 -75°", "energy_above_the_lowest_kj_per_mol": 6.5}

O=[N+]([O-])[C@H]1OCCCC[C@@H]2CCO[C@H]21:

{"conformer": "1", "shape": "O1-N2-C4-O5 -8°", "energy_above_the_lowest_kj_per_mol": 0.0}
{"conformer": "2", "shape": "O1-N2-C4-O5 -48°", "energy_above_the_lowest_kj_per_mol": 0.8}
{"conformer": "3", "shape": "O1-N2-C4-O5 -47°", "energy_above_the_lowest_kj_per_mol": 9.4}
{"conformer": "4", "shape": "O1-N2-C4-O5 -9°", "energy_above_the_lowest_kj_per_mol": 23.6}

CSCC(=O)O/N=C/N:

{"conformer": "1", "shape": "C1-S2-C3-C4 68°; S2-C3-C4-O5 -86°; C3-C4-O6-N7 -178°; C4-O6-N7-C8 162°; N7-C8-N9-H16 151°", "energy_above_the_lowest_kj_per_mol": 0.0}
{"conformer": "2", "shape": "C1-S2-C3-C4 69°; S2-C3-C4-O5 -97°; C3-C4-O6-N7 3°; C4-O6-N7-C8 -170°; N7-C8-N9-H16 -153°", "energy_above_the_lowest_kj_per_mol": 1.0}
{"conformer": "3", "shape": "C1-S2-C3-C4 69°; S2-C3-C4-O5 -97°; C3-C4-O6-N7 4°; C4-O6-N7-C8 -171°; N7-C8-N9-H16 14°", "energy_above_the_lowest_kj_per_mol": 1.8}
{"conformer": "4", "shape": "C1-S2-C3-C4 -67°; S2-C3-C4-O5 10°; C3-C4-O6-N7 -177°; C4-O6-N7-C8 179°; N7-C8-N9-H16 14°", "energy_above_the_lowest_kj_per_mol": 5.8}